Vibrations of N[C@@H]1C[C@H]1C1CC1, C6H11N (calculated, isolated molecules, harmonic)

Vibrational wavenumbers, cm⁻¹: 65, 160, 227, 257, 335, 401, 458, 521, 744, 788, 825, 839, 849, 902, 913, 925, 960, 1043, 1048, 1073, 1078, 1114, 1127, 1144, 1150, 1183, 1203, 1231, 1254, 1274, 1349, 1410, 1447, 1472, 1510, 1524, 1662, 3104, 3145, 3147, 3150, 3153, 3162, 3231, 3241, 3244, 3503, 3586
Zero-point energy: 101.7 kcal/mol
Entropy at 298.15 K (vibrations below 60 cm^-1 counted as 60): 348.9 J/(mol K)
Rotational constants (GHz): 7.106, 1.512, 1.479